**Bonds broken and formed (computed, gas phase, 298.15 K, bond dissociation enthalpies in kJ/mol, machine-learned potential, ±2 kJ/mol)**

CC(=O)OCOC(C)=O + F (hydrogen fluoride) -> CC(=O)OCF + CC(=O)O (acetic acid); broken C-O in CC(=O)OCOC(C)=O 375, F-H in F (hydrogen fluoride) 570; formed C-F in CC(=O)OCF 481, O-H in CC(=O)O (acetic acid) 457; ΔH 945 - 938 = 7 kJ/mol